# Computed reaction enthalpies from bond strengths (gas phase, 298.15 K, bond dissociation enthalpies in kcal/mol, machine-learned potential, ±0.6 kcal/mol)

C=Cc1cccc(C(=O)OCC(=O)O)c1 + bromine (BrBr) -> C=CBr + O=C(O)COC(=O)c1cccc(Br)c1; broken C-C in C=Cc1cccc(C(=O)OCC(=O)O)c1 116.2, Br-Br in bromine (BrBr) 46.0; formed C-Br in C=CBr 79.8, C-Br in O=C(O)COC(=O)c1cccc(Br)c1 81.9; ΔH 162.2 - 161.7 = 0.5 kcal/mol

COc1ccc(Cl)nn1 + methane (C) -> chloromethane (CCl) + COc1cccnn1; broken Cl-C in COc1ccc(Cl)nn1 93.1, C-H in methane (C) 104.7; formed Cl-C in chloromethane (CCl) 83.6, C-H in COc1cccnn1 109.4; ΔH 197.8 - 193.0 = 4.8 kcal/mol